Electron affinities of radicals, calculated (gas phase, 298.15 K, ±1.9 kJ/mol)

| radical | anion | electron affinity (kJ/mol) |
| --- | --- | --- |
| [NH]CC1C=CC1 | [NH-]CC1C=CC1 | 76 |
| [NH]CC1C=C(O)C1 | [NH-]CC1C=C(O)C1 | 76 |
| [NH]CC1C=C(CCl)C1 | [NH-]CC1C=C(CCl)C1 | 92 |
| [NH]C1C=CC1 | [NH-]C1C=CC1 | 93 |
| NC(=O)[C]1C=C(C2CO2)C1 | NC(=O)[C-]1C=C(C2CO2)C1 | 149 |
| N#C[CH]C1C=C(C(F)F)C1 | N#C[CH-]C1C=C(C(F)F)C1 | 173 |
| NCC1C=C([O])C1 | NCC1C=C([O-])C1 | 196 |
| O=C(O)[CH]C1C=C(C(F)(F)F)C1 | O=C(O)[CH-]C1C=C(C(F)(F)F)C1 | 209 |
| [NH]C1=CC([N+](=O)[O-])C1 | [NH-]C1=CC([N+](=O)[O-])C1 | 214 |
| O=CC1=CC([S])C1 | O=CC1=CC([S-])C1 | 247 |
| [NH]C(=O)C1C=C(C2CO2)C1 | [NH-]C(=O)C1C=C(C2CO2)C1 | 291 |
| [NH]C(=O)C1=CC(F)C1 | [NH-]C(=O)C1=CC(F)C1 | 311 |
| [O]C(=O)CC1C=C(C(F)(F)F)C1 | O=C([O-])CC1C=C(C(F)(F)F)C1 | 361 |
| [O]C(=O)C1=CC(c2ccc(C(F)(F)F)cc2)C1 | O=C([O-])C1=CC(c2ccc(C(F)(F)F)cc2)C1 | 367 |